Vibrations, calculated (isolated molecules, harmonic)

**C[C@@]1(NC(=O)Nc2csnn2)CC[C@H](NNC=O)C1, C10H16N6O2S**

Frequencies (harmonic, cm-1): 34, 49, 68, 80, 88, 103, 118, 141, 169, 179, 212, 276, 294, 300, 309, 338, 361, 370, 390, 404, 423, 480, 484, 517, 529, 554, 650, 654, 683, 704, 712, 737, 774, 779, 788, 804, 852, 861, 869, 879, 903, 913, 926, 955, 958, 996, 1013, 1018, 1026, 1050, 1055, 1077, 1087, 1133, 1160, 1179, 1201, 1233, 1261, 1265, 1273, 1279, 1304, 1310, 1333, 1354, 1363, 1385, 1402, 1407, 1414, 1472, 1489, 1498, 1505, 1508, 1515, 1528, 1546, 1576, 1622, 1745, 1757, 3015, 3034, 3055, 3064, 3065, 3083, 3099, 3112, 3116, 3118, 3128, 3294, 3328, 3446, 3460, 3634
Zero-point energy: 177.4 kcal/mol
Entropy at 298.15 K (vibrations below 60 cm^-1 counted as 60): 561.6 J/(mol K)
Rotational constants (GHz): 0.444, 0.272, 0.179

**CC1(N[C@@H](CO)[C@@]23CCCCC[C@@H]2CC3)OCCCO1, C16H29NO3**

Frequencies (harmonic, cm-1): 30, 44, 57, 74, 96, 126, 138, 148, 178, 192, 209, 238, 247, 258, 262, 276, 284, 308, 334, 360, 380, 390, 424, 444, 461, 476, 502, 510, 538, 556, 573, 591, 626, 662, 686, 732, 761, 776, 819, 828, 849, 857, 882, 884, 902, 914, 921, 942, 961, 971, 977, 995, 1006, 1008, 1029, 1051, 1058, 1080, 1093, 1096, 1116, 1126, 1129, 1131, 1150, 1157, 1163, 1175, 1195, 1204, 1229, 1234, 1249, 1254, 1261, 1268, 1272, 1272, 1282, 1291, 1300, 1310, 1319, 1336, 1339, 1369, 1372, 1377, 1382, 1394, 1398, 1401, 1405, 1408, 1412, 1418, 1419, 1470, 1477, 1479, 1483, 1486, 1492, 1495, 1496, 1498, 1500, 1508, 1515, 1516, 1521, 1530, 2995, 3006, 3007, 3017, 3024, 3027, 3034, 3038, 3043, 3043, 3052, 3053, 3057, 3060, 3062, 3066, 3068, 3069, 3074, 3078, 3098, 3103, 3117, 3125, 3127, 3136, 3156, 3569, 3712
Zero-point energy: 278.9 kcal/mol
Entropy at 298.15 K (vibrations below 60 cm^-1 counted as 60): 588.4 J/(mol K)
Rotational constants (GHz): 0.577, 0.235, 0.208

**CC1(N[C@@H](CO)[C@@]23CCCCC[C@H]2CC3)OCCCO1, C16H29NO3**

Frequencies (harmonic, cm-1): 38, 39, 53, 104, 118, 131, 156, 174, 185, 214, 230, 243, 256, 276, 285, 297, 323, 343, 354, 365, 372, 403, 414, 431, 462, 477, 495, 521, 524, 542, 570, 629, 660, 668, 705, 722, 754, 771, 795, 838, 854, 866, 877, 903, 904, 915, 922, 930, 954, 957, 969, 978, 986, 1015, 1038, 1041, 1062, 1081, 1089, 1095, 1100, 1102, 1118, 1125, 1130, 1152, 1170, 1181, 1185, 1200, 1218, 1229, 1239, 1246, 1251, 1260, 1264, 1275, 1280, 1292, 1306, 1310, 1321, 1338, 1349, 1360, 1372, 1380, 1380, 1383, 1390, 1395, 1405, 1409, 1417, 1423, 1431, 1476, 1476, 1480, 1486, 1487, 1492, 1494, 1496, 1502, 1505, 1506, 1517, 1523, 1530, 1533, 3002, 3003, 3008, 3013, 3018, 3019, 3025, 3026, 3034, 3052, 3053, 3059, 3061, 3063, 3066, 3067, 3089, 3098, 3106, 3110, 3113, 3113, 3118, 3119, 3132, 3152, 3154, 3545, 3695
Zero-point energy: 279.3 kcal/mol
Entropy at 298.15 K (vibrations below 60 cm^-1 counted as 60): 575.3 J/(mol K)
Rotational constants (GHz): 0.528, 0.260, 0.217

**CC1(N[C@@H](CO)[C@]23CCCCC[C@@H]2CC3)OCCCO1, C16H29NO3**

Frequencies (harmonic, cm-1): 25, 50, 57, 87, 109, 123, 164, 176, 185, 213, 216, 219, 242, 267, 283, 288, 301, 316, 338, 356, 365, 375, 392, 421, 428, 469, 477, 502, 513, 542, 558, 595, 647, 660, 694, 719, 751, 781, 787, 827, 858, 876, 889, 900, 912, 916, 921, 935, 946, 952, 976, 983, 988, 1025, 1038, 1047, 1060, 1073, 1086, 1093, 1098, 1104, 1123, 1132, 1136, 1148, 1173, 1178, 1190, 1203, 1220, 1237, 1246, 1247, 1248, 1256, 1267, 1275, 1279, 1280, 1296, 1307, 1318, 1326, 1338, 1350, 1355, 1373, 1375, 1379, 1382, 1386, 1390, 1403, 1416, 1418, 1422, 1454, 1476, 1484, 1490, 1491, 1494, 1498, 1500, 1502, 1505, 1513, 1522, 1528, 1530, 1534, 2999, 3008, 3010, 3012, 3018, 3023, 3024, 3029, 3031, 3041, 3050, 3060, 3064, 3065, 3070, 3072, 3079, 3086, 3093, 3102, 3108, 3109, 3115, 3117, 3137, 3149, 3154, 3547, 3851
Zero-point energy: 278.8 kcal/mol
Entropy at 298.15 K (vibrations below 60 cm^-1 counted as 60): 583.8 J/(mol K)
Rotational constants (GHz): 0.577, 0.232, 0.216

**C[C@@]1(NC(F)(F)c2cncc(N)n2)S[C@@H](OC(F)(F)F)C[C@@H]1Cl, C11H12ClF5N4OS**

Frequencies (harmonic, cm-1): 16, 24, 33, 37, 54, 66, 85, 105, 137, 151, 190, 198, 211, 224, 243, 276, 281, 298, 315, 321, 332, 355, 376, 416, 431, 442, 457, 469, 481, 505, 531, 568, 578, 592, 609, 628, 648, 651, 679, 686, 704, 712, 730, 772, 780, 827, 868, 889, 907, 920, 939, 972, 981, 1015, 1023, 1030, 1061, 1068, 1090, 1112, 1147, 1167, 1191, 1196, 1206, 1233, 1247, 1262, 1271, 1285, 1298, 1303, 1318, 1324, 1344, 1384, 1407, 1421, 1471, 1485, 1500, 1503, 1505, 1544, 1603, 1632, 1658, 3058, 3079, 3110, 3131, 3136, 3144, 3156, 3166, 3225, 3520, 3589, 3710
Zero-point energy: 154.4 kcal/mol
Entropy at 298.15 K (vibrations below 60 cm^-1 counted as 60): 637.4 J/(mol K)
Rotational constants (GHz): 0.509, 0.103, 0.098

**C[C@@]1(NC(F)(F)c2cncc(N)n2)S[C@@H](OC(F)(F)F)C[C@H]1Cl, C11H12ClF5N4OS**

Frequencies (harmonic, cm-1): 12, 19, 26, 33, 52, 58, 70, 121, 134, 156, 165, 193, 203, 222, 246, 274, 290, 296, 312, 322, 335, 358, 377, 382, 403, 441, 448, 469, 485, 508, 534, 550, 568, 582, 603, 613, 632, 645, 670, 676, 693, 723, 751, 773, 820, 840, 852, 891, 895, 926, 941, 963, 1004, 1025, 1029, 1043, 1059, 1069, 1097, 1107, 1142, 1174, 1183, 1185, 1219, 1233, 1240, 1261, 1271, 1288, 1309, 1320, 1326, 1335, 1371, 1387, 1407, 1426, 1473, 1491, 1496, 1502, 1511, 1557, 1604, 1633, 1659, 3065, 3085, 3089, 3112, 3143, 3149, 3161, 3167, 3230, 3523, 3589, 3707
Zero-point energy: 154.4 kcal/mol
Entropy at 298.15 K (vibrations below 60 cm^-1 counted as 60): 642.0 J/(mol K)
Rotational constants (GHz): 0.432, 0.101, 0.096